**Calculated effects of one substituent (gas phase, 298.15 K, ±0.5 kcal/mol)**

**Bond dissociation enthalpy**

substituent: molecule, product, bond dissociation enthalpy (kcal/mol)
tert-butyl: CC(C)(C)c1cccc(C(=O)OCO)c1, CC(C)(C)c1[c]c(C(=O)OCO)ccc1 + [H], 112.5
dimethylamino: CN(C)c1cccc(C(=O)OCO)c1, CN(C)c1[c]c(C(=O)OCO)ccc1 + [H], 112.5
cyclopropyl: O=C(OCO)c1cccc(C2CC2)c1, O=C(OCO)c1[c]c(C2CC2)ccc1 + [H], 113.0
isopropyl: CC(C)c1cccc(C(=O)OCO)c1, CC(C)c1[c]c(C(=O)OCO)ccc1 + [H], 113.1
acetyl: CC(=O)c1cccc(C(=O)OCO)c1, CC(=O)c1[c]c(C(=O)OCO)ccc1 + [H], 113.1
vinyl: C=Cc1cccc(C(=O)OCO)c1, C=Cc1[c]c(C(=O)OCO)ccc1 + [H], 113.3
methylthio: CSc1cccc(C(=O)OCO)c1, CSc1[c]c(C(=O)OCO)ccc1 + [H], 113.4
phenyl: O=C(OCO)c1cccc(-c2ccccc2)c1, O=C(OCO)c1[c]c(-c2ccccc2)ccc1 + [H], 113.7
benzyl: O=C(OCO)c1cccc(Cc2ccccc2)c1, O=C(OCO)c1[c]c(Cc2ccccc2)ccc1 + [H], 113.8
hydroxymethyl: O=C(OCO)c1cccc(CO)c1, O=C(OCO)c1[c]c(CO)ccc1 + [H], 114.2
acetamido: CC(=O)Nc1cccc(C(=O)OCO)c1, CC(=O)Nc1[c]c(C(=O)OCO)ccc1 + [H], 114.4
amino: Nc1cccc(C(=O)OCO)c1, Nc1[c]c(C(=O)OCO)ccc1 + [H], 114.5
formyl: O=Cc1cccc(C(=O)OCO)c1, O=Cc1[c]c(C(=O)OCO)ccc1 + [H], 114.6
hydroxy: O=C(OCO)c1cccc(O)c1, O=C(OCO)c1[c]c(O)ccc1 + [H], 114.7
H: O=C(OCO)c1ccccc1, O=C(OCO)c1[c]cccc1 + [H], 114.8
acetoxy: CC(=O)Oc1cccc(C(=O)OCO)c1, CC(=O)Oc1[c]c(C(=O)OCO)ccc1 + [H], 115.0
carboxy: O=C(O)c1cccc(C(=O)OCO)c1, O=C(O)c1[c]c(C(=O)OCO)ccc1 + [H], 115.1
trifluoromethyl: O=C(OCO)c1cccc(C(F)(F)F)c1, O=C(OCO)c1[c]c(C(F)(F)F)ccc1 + [H], 115.4
fluoro: O=C(OCO)c1cccc(F)c1, O=C(OCO)c1[c]c(F)ccc1 + [H], 116.5
nitro: O=C(OCO)c1cccc([N+](=O)[O-])c1, O=C(OCO)c1[c]c([N+](=O)[O-])ccc1 + [H], 116.8

**Deprotonation enthalpy**

substituent: molecule, product, deprotonation enthalpy (kcal/mol)
trifluoromethyl: C#CCCC(=O)NCC(F)(F)F, C#CCCC(=O)[N-]CC(F)(F)F, 343.7
dihydroxyboryl: C#CCCC(=O)NCB(O)O, C#CCCC(=O)[N-]CB(O)O, 345.8
4-(trifluoromethyl)phenyl: C#CCCC(=O)NCc1ccc(C(F)(F)F)cc1, C#CCCC(=O)[N-]Cc1ccc(C(F)(F)F)cc1, 346.1
amino: C#CCCC(=O)NCN, C#CCCC(=O)[N-]CN, 353.5
isopropyl: C#CCCC(=O)NCC(C)C, C#CCCC(=O)[N-]CC(C)C, 354.8
H: C#CCCC(=O)NC, C#CCCC(=O)[N-]C, 356.3

**Proton affinity**

substituent: molecule, product, proton affinity (kcal/mol)
trifluoromethoxy: CC(=O)OCCOC(F)(F)F, CC(=[OH+])OCCOC(F)(F)F, 194.7
trifluoromethyl: CC(=O)OCCC(F)(F)F, CC(=[OH+])OCCC(F)(F)F, 195.1
chloro: CC(=O)OCCCl, CC(=[OH+])OCCCl, 196.3
4-nitrophenyl: CC(=O)OCCc1ccc([N+](=O)[O-])cc1, CC(=[OH+])OCCc1ccc([N+](=O)[O-])cc1, 197.0
difluoromethyl: CC(=O)OCCC(F)F, CC(=[OH+])OCCC(F)F, 198.5
methyl: CCCOC(C)=O, CCCOC(C)=[OH+], 199.8
isopropyl: CC(=O)OCCC(C)C, CC(=[OH+])OCCC(C)C, 200.3
methylthio: CSCCOC(C)=O, CSCCOC(C)=[OH+], 200.5
ethynyl: C#CCCOC(C)=O, C#CCCOC(C)=[OH+], 200.6
fluoromethyl: CC(=O)OCCCF, CC(=[OH+])OCCCF, 200.9
propargyl: C#CCCCOC(C)=O, C#CCCCOC(C)=[OH+], 201.4
isopropenyl: C=C(C)CCOC(C)=O, C=C(C)CCOC(C)=[OH+], 201.6
4-fluorophenyl: CC(=O)OCCc1ccc(F)cc1, CC(=[OH+])OCCc1ccc(F)cc1, 202.6
2-thienyl: CC(=O)OCCc1cccs1, CC(=[OH+])OCCc1cccs1, 202.9
4-methoxyphenyl: COc1ccc(CCOC(C)=O)cc1, COc1ccc(CCOC(C)=[OH+])cc1, 207.7
carboxy: CC(=O)OCCC(=O)O, CC(=[OH+])OCCC(=O)O, 208.9
phenoxy: CC(=O)OCCOc1ccccc1, CC(=[OH+])OCCOc1ccccc1, 209.2
4-aminophenyl: CC(=O)OCCc1ccc(N)cc1, CC(=[OH+])OCCc1ccc(N)cc1, 209.6
methoxy: COCCOC(C)=O, COCCOC(C)=[OH+], 212.2
methoxymethyl: COCCCOC(C)=O, COCCCOC(C)=[OH+], 213.8